## Enthalpies of homolysis, computed (gas phase, 298.15 K, machine-learned potential, ±2 kJ/mol)

### C=CCC(=O)CP(=O)(OC)OC

bond,radicals formed,enthalpy of homolysis (kJ/mol)
C-C,allyl radical ([CH2]C=C) + COP(=O)(C[C]=O)OC,297
C-H,C=C[CH]C(=O)CP(=O)(OC)OC + hydrogen atom ([H]),335
C-C,C=CC[C]=O + [CH2]P(=O)(OC)OC,352
C-P,[CH2]C(=O)CC=C + CO[P](=O)OC,361
C-O,C=CCC(=O)CP([O])(=O)OC + methyl radical ([CH3]),387
C-C,vinyl radical ([CH]=C) + [CH2]C(=O)CP(=O)(OC)OC,393
C-H,C=CCC(=O)[CH]P(=O)(OC)OC + hydrogen atom ([H]),406
C-H,[CH2]OP(=O)(CC(=O)CC=C)OC + hydrogen atom ([H]),419
C-H,C=[C]CC(=O)CP(=O)(OC)OC + hydrogen atom ([H]),450
O-P,C=CCC(=O)C[P](=O)OC + methoxy radical (C[O]),457
C-H,[CH]=CCC(=O)CP(=O)(OC)OC + hydrogen atom ([H]),466

### C=CCC(=O)CS(C)(=O)=O

bond,radicals formed,enthalpy of homolysis (kJ/mol)
C-S,[CH2]C(=O)CC=C + C[S](=O)=O,275
C-C,allyl radical ([CH2]C=C) + CS(=O)(=O)C[C]=O,303
C-S,C=CCC(=O)C[S](=O)=O + methyl radical ([CH3]),310
C-H,C=C[CH]C(=O)CS(C)(=O)=O + hydrogen atom ([H]),337
C-C,C=CC[C]=O + [CH2]S(C)(=O)=O,360
C-C,vinyl radical ([CH]=C) + [CH2]C(=O)CS(C)(=O)=O,395
C-H,C=CCC(=O)[CH]S(C)(=O)=O + hydrogen atom ([H]),416
C-H,[CH2]S(=O)(=O)CC(=O)CC=C + hydrogen atom ([H]),438
C-H,C=[C]CC(=O)CS(C)(=O)=O + hydrogen atom ([H]),455
C-H,[CH]=CCC(=O)CS(C)(=O)=O + hydrogen atom ([H]),468

### C=CCC(=O)C[N+](=O)[O-]

bond,radicals formed,enthalpy of homolysis (kJ/mol)
C-N,[CH2]C(=O)CC=C + O=[N+][O-],216
C-C,allyl radical ([CH2]C=C) + O=[C]C[N+](=O)[O-],296
C-H,C=C[CH]C(=O)C[N+](=O)[O-] + hydrogen atom ([H]),335
C-C,C=CC[C]=O + [CH2][N+](=O)[O-],335
C-C,vinyl radical ([CH]=C) + [CH2]C(=O)C[N+](=O)[O-],393
C-H,C=CCC(=O)[CH][N+](=O)[O-] + hydrogen atom ([H]),400
C-H,C=[C]CC(=O)C[N+](=O)[O-] + hydrogen atom ([H]),454
C-H,[CH]=CCC(=O)C[N+](=O)[O-] + hydrogen atom ([H]),466

### C=CCCC(=O)CCO

bond,radicals formed,enthalpy of homolysis (kJ/mol)
C-C,allyl radical ([CH2]C=C) + [CH2]C(=O)CCO,290
C-C,[CH2]C(=O)CCC=C + [CH2]O,349
C-C,[CH2]CC=C + O=[C]CCO,357
C-C,C=CCC[C]=O + [CH2]CO,361
C-H,C=C[CH]CC(=O)CCO + hydrogen atom ([H]),368
C-H,C=CC[CH]C(=O)CCO + hydrogen atom ([H]),385
C-H,C=CCCC(=O)[CH]CO + hydrogen atom ([H]),393
C-H,C=CCCC(=O)C[CH]O + hydrogen atom ([H]),396
C-O,[CH2]CC(=O)CCC=C + hydroxyl radical ([OH]),402
C-C,vinyl radical ([CH]=C) + [CH2]CC(=O)CCO,420
O-H,C=CCCC(=O)CC[O] + hydrogen atom ([H]),450
C-H,C=[C]CCC(=O)CCO + hydrogen atom ([H]),452
C-H,[CH]=CCCC(=O)CCO + hydrogen atom ([H]),465

### C=CCCC(=O)CO

bond,radicals formed,enthalpy of homolysis (kJ/mol)
C-C,allyl radical ([CH2]C=C) + [CH2]C(=O)CO,290
C-H,C=CCCC(=O)[CH]O + hydrogen atom ([H]),338
C-C,C=CCC[C]=O + [CH2]O,345
C-H,C=C[CH]CC(=O)CO + hydrogen atom ([H]),359
C-C,[CH2]CC=C + O=[C]CO,364
C-O,[CH2]C(=O)CCC=C + hydroxyl radical ([OH]),378
C-H,C=CC[CH]C(=O)CO + hydrogen atom ([H]),385
C-C,vinyl radical ([CH]=C) + [CH2]CC(=O)CO,421
O-H,C=CCCC(=O)C[O] + hydrogen atom ([H]),451
C-H,C=[C]CCC(=O)CO + hydrogen atom ([H]),452
C-H,[CH]=CCCC(=O)CO + hydrogen atom ([H]),465

### CC#CCC(=O)CCOC

bond,radicals formed,enthalpy of homolysis (kJ/mol)
C-C,[CH2]C#CC + COCC[C]=O,301
C-C,[CH2]C(=O)CC#CC + [CH2]OC,338
C-O,CC#CCC(=O)CC[O] + methyl radical ([CH3]),352
C-H,CC#C[CH]C(=O)CCOC + hydrogen atom ([H]),353
C-C,CC#CC[C]=O + [CH2]COC,358
C-O,[CH2]CC(=O)CC#CC + methoxy radical (C[O]),358
C-H,[CH2]C#CCC(=O)CCOC + hydrogen atom ([H]),381
C-H,CC#CCC(=O)[CH]COC + hydrogen atom ([H]),387
C-H,CC#CCC(=O)C[CH]OC + hydrogen atom ([H]),397
C-H,[CH2]OCCC(=O)CC#CC + hydrogen atom ([H]),403
C-C,[C]#CC + [CH2]C(=O)CCOC,492
C-C,methyl radical ([CH3]) + [C]#CCC(=O)CCOC,526